## Bond dissociation enthalpies, calculated (isolated molecules, 298.15 K, some bonds left out, ±1.6 kJ/mol)

### CBC

bond: radicals formed | bond dissociation enthalpy (kJ/mol)
C-B: [CH3] + [BH]C | 436.8
B-H: C[B]C + [H] | 434.2
C-H: [CH2]BC + [H] | 399.5

### CBC#CC

C-B: [BH]C + [C]#CC | 612.2
C-C: [C]#CBC + [CH3] | 521.2
C-B: [CH3] + [BH]C#CC | 419.1
C-H: [CH2]BC#CC + [H] | 396.3
C-H: [CH2]C#CBC + [H] | 373.8